## Calculated conformers (gas phase, atoms numbered as in the SMILES, hydrogens last, ±0.4 kJ/mol)

### N#Cc1cccc(C(=O)OCO)c1

conformer  shape                                                                                                             energy above the lowest (kJ/mol)
1          C6-C7-C8-O9 -3°; C7-C8-O10-C11 -179°; C8-O10-C11-O12 -68°; O10-C11-O12-H19 75°; hydrogen bond O12-H···O9 2.23 Å   0.0
2          C6-C7-C8-O9 -176°; C7-C8-O10-C11 179°; C8-O10-C11-O12 68°; O10-C11-O12-H19 -75°; hydrogen bond O12-H···O9 2.23 Å  0.5
3          C6-C7-C8-O9 1°; C7-C8-O10-C11 180°; C8-O10-C11-O12 178°; O10-C11-O12-H19 73°                                      14.2
4          C6-C7-C8-O9 176°; C7-C8-O10-C11 179°; C8-O10-C11-O12 179°; O10-C11-O12-H19 -73°                                   15.0

### CS(=O)(=O)c1ccc(CO)o1

conformer  shape                                                      energy above the lowest (kJ/mol)
1          C1-S2-C5-C6 -110°; C7-C8-C9-O10 -107°; C8-C9-O10-H19 -59°  0.0
2          C1-S2-C5-C6 107°; C7-C8-C9-O10 -117°; C8-C9-O10-H19 -66°   0.3
3          C1-S2-C5-C6 -116°; C7-C8-C9-O10 106°; C8-C9-O10-H19 -60°   1.3
4          C1-S2-C5-C6 -112°; C7-C8-C9-O10 6°; C8-C9-O10-H19 -172°    4.2

19
CS(=O)(=O)c1ccc(CO)o1 conformer 1, 0.0 kJ/mol
C 2.2039 0.7913 1.8165
S 1.5746 1.6316 0.3998
O 0.7277 2.6867 0.8587
O 2.6562 1.8841 -0.5006
C 0.5875 0.4220 -0.3800
C 0.7759 -0.2500 -1.5437
C -0.3724 -1.0867 -1.6909
C -1.1570 -0.8655 -0.6034
C -2.4845 -1.3668 -0.1654
O -3.5019 -0.3877 -0.2826
O -0.5789 0.0597 0.2161
H 2.8223 1.5143 2.3443
H 2.7967 -0.0580 1.4910
H 1.3681 0.4825 2.4383
H 1.6198 -0.1401 -2.2006
H -0.5945 -1.7570 -2.5018
H -2.4156 -1.7368 0.8607
H -2.7757 -2.1934 -0.8079
H -3.2522 0.3698 0.2514

19
CS(=O)(=O)c1ccc(CO)o1 conformer 2, 0.3 kJ/mol
C 1.5657 0.3149 2.3960
S -0.1836 0.1068 2.3181
O -0.5438 -1.0234 3.1167
O -0.7864 1.3856 2.5233
C -0.4554 -0.3805 0.6647
C -0.7877 -1.5900 0.1476
C -0.8692 -1.3913 -1.2645
C -0.5817 -0.0823 -1.4895
C -0.4969 0.7594 -2.7109
O 0.8032 1.2799 -2.9263
O -0.3267 0.5559 -0.3126
H 1.7860 0.6365 3.4116
H 1.8585 1.0818 1.6841
H 2.0440 -0.6356 2.1801
H -0.9529 -2.4881 0.7146
H -1.1072 -2.1231 -2.0158
H -0.7328 0.1416 -3.5731
H -1.2337 1.5644 -2.6536
H 1.0008 1.8873 -2.2105

19
CS(=O)(=O)c1ccc(CO)o1 conformer 3, 1.3 kJ/mol
C 1.8274 -0.9849 -2.0410
S 0.7546 -2.0001 -1.0795
O -0.3250 -2.4140 -1.9181
O 1.5387 -2.9545 -0.3579
C 0.1399 -0.8949 0.1257
C 0.2929 -0.8965 1.4742
C -0.4740 0.2144 1.9403
C -1.0206 0.8006 0.8399
C -1.8665 2.0070 0.6553
O -1.1552 3.0956 0.0869
O -0.6542 0.1261 -0.2843
H 2.6431 -0.6388 -1.4135
H 1.2518 -0.1561 -2.4443
H 2.1980 -1.6177 -2.8446
H 0.8702 -1.6066 2.0377
H -0.6090 0.5355 2.9583
H -2.2995 2.2717 1.6222
H -2.6771 1.7909 -0.0368
H -0.4357 3.3225 0.6795

19
CS(=O)(=O)c1ccc(CO)o1 conformer 4, 4.2 kJ/mol
C 0.1253 -2.2104 -2.1163
S -0.7758 -2.2506 -0.6007
O -2.1560 -2.0495 -0.9112
O -0.3440 -3.3834 0.1585
C -0.1826 -0.8555 0.2589
C 0.5748 -0.7660 1.3805
C 0.7179 0.6329 1.6406
C 0.0407 1.2699 0.6518
C -0.2078 2.7039 0.3531
O 0.5400 3.4564 1.2864
O -0.5187 0.3799 -0.2082
H -0.2287 -3.0582 -2.6989
H 1.1851 -2.3056 -1.9001
H -0.0976 -1.2786 -2.6288
H 0.9618 -1.5988 1.9392
H 1.2461 1.1097 2.4452
H 0.0970 2.9171 -0.6756
H -1.2790 2.9079 0.4364
H 0.3014 4.3788 1.1892

### CS(=O)(=O)c1ccc2ccc(C(N)=O)cc2n1

conformer  shape                                                           energy above the lowest (kJ/mol)
1          C1-S2-C5-C6 -140°; C10-C11-C12-N13 -162°; C11-C12-N13-H25 173°  0.0
2          C1-S2-C5-C6 -142°; C10-C11-C12-N13 163°; C11-C12-N13-H25 -20°   1.0
3          C1-S2-C5-C6 -148°; C10-C11-C12-N13 -22°; C11-C12-N13-H25 -22°   4.2
4          C1-S2-C5-C6 -168°; C10-C11-C12-N13 -21°; C11-C12-N13-H25 -22°   4.5
5          C1-S2-C5-C6 145°; C10-C11-C12-N13 -19°; C11-C12-N13-H25 -21°    4.8

### CC(=O)Nc1ccc(CO)[nH]1

conformer  shape                                                                                                          energy above the lowest (kJ/mol)
1          C1-C2-N4-C5 -178°; C2-N4-C5-C6 179°; C7-C8-C9-O10 116°; C8-C9-O10-H20 -51°; hydrogen bond N11-H···O3 2.03 Å    0.0
2          C1-C2-N4-C5 -179°; C2-N4-C5-C6 178°; C7-C8-C9-O10 -127°; C8-C9-O10-H20 -169°; hydrogen bond N11-H···O3 2.04 Å  6.4
3          C1-C2-N4-C5 5°; C2-N4-C5-C6 80°; C7-C8-C9-O10 -130°; C8-C9-O10-H20 60°                                         14.8
4          C1-C2-N4-C5 177°; C2-N4-C5-C6 -3°; C7-C8-C9-O10 125°; C8-C9-O10-H20 -56°                                       22.3

### CC(=O)N[C@@H]1CCN(Br)C(=O)C1

conformer  shape                                 energy above the lowest (kJ/mol)
1          C1-C2-N4-C5 -174°; C2-N4-C5-C6 -74°   0.0
2          C1-C2-N4-C5 179°; C2-N4-C5-C6 -74°    2.1
3          C1-C2-N4-C5 -174°; C2-N4-C5-C6 -156°  6.4
4          C1-C2-N4-C5 175°; C2-N4-C5-C6 62°     8.3
5          C1-C2-N4-C5 176°; C2-N4-C5-C6 59°     14.5

### CSC[C@@](N)(O)C1CCC1

conformer  shape                                                                                       energy above the lowest (kJ/mol)
1          C1-S2-C3-C4 96°; S2-C3-C4-N5 -61°; C3-C4-N5-H16 66°; C3-C4-O6-H18 -56°; C3-C4-C7-C8 -172°   0.0
2          C1-S2-C3-C4 -99°; S2-C3-C4-N5 -69°; C3-C4-N5-H16 61°; C3-C4-O6-H18 -61°; C3-C4-C7-C8 -70°   0.5
3          C1-S2-C3-C4 84°; S2-C3-C4-N5 -70°; C3-C4-N5-H16 -65°; C3-C4-O6-H18 -50°; C3-C4-C7-C8 -174°  2.8
4          C1-S2-C3-C4 98°; S2-C3-C4-N5 -60°; C3-C4-N5-H16 175°; C3-C4-O6-H18 -60°; C3-C4-C7-C8 66°    3.4
5          C1-S2-C3-C4 -95°; S2-C3-C4-N5 -169°; C3-C4-N5-H16 176°; C3-C4-O6-H18 54°; C3-C4-C7-C8 63°   5.0